**Computed enthalpies of isomers (isolated molecules, 298.15 K)**

**C17H23NO3S (±0.3 kcal/mol)**

{"isomer": "O=C(O)c1ccccc1S[C@@H]1CO[C@H]2CCCNCC[C@@H]2C1", "delta_h_relative_to_the_lowest_isomer_listed_kcal_per_mol": 0.0}
{"isomer": "O=C(O)c1ccccc1S[C@@H]1CO[C@@H]2CCCNCC[C@H]2C1", "delta_h_relative_to_the_lowest_isomer_listed_kcal_per_mol": 1.0}
{"isomer": "O=C(O)c1ccccc1S[C@@H]1CO[C@@H]2CCCNCC[C@@H]2C1", "delta_h_relative_to_the_lowest_isomer_listed_kcal_per_mol": 1.1}
{"isomer": "O=C(O)c1ccccc1S[C@@H]1CO[C@H]2CCCNCC[C@H]2C1", "delta_h_relative_to_the_lowest_isomer_listed_kcal_per_mol": 1.5}

**C14H13F3N6 (±0.3 kcal/mol)**

{"isomer": "CN(C)c1c(/N=C/c2cccnn2)[nH]c(C#N)c1CC(F)(F)F", "delta_h_relative_to_the_lowest_isomer_listed_kcal_per_mol": 0.0}
{"isomer": "CN(C)c1c(/N=C\\c2cccnn2)[nH]c(C#N)c1CC(F)(F)F", "delta_h_relative_to_the_lowest_isomer_listed_kcal_per_mol": 6.5}

**C5H9BO6 (±0.5 kcal/mol)**

{"isomer": "O=C(O)C[C@@H](CB(O)O)C(=O)O", "delta_h_relative_to_the_lowest_isomer_listed_kcal_per_mol": 0.0}
{"isomer": "CC(=O)O[C@@H](CB(O)O)C(=O)O", "delta_h_relative_to_the_lowest_isomer_listed_kcal_per_mol": 6.4}
{"isomer": "COC(=O)C[C@@H](B(O)O)C(=O)O", "delta_h_relative_to_the_lowest_isomer_listed_kcal_per_mol": 9.1}
{"isomer": "CC(=O)COC(=O)OCB(O)O", "delta_h_relative_to_the_lowest_isomer_listed_kcal_per_mol": 28.5}
{"isomer": "O=C(OCB(O)O)OC[C@@H]1CO1", "delta_h_relative_to_the_lowest_isomer_listed_kcal_per_mol": 56.9}

**C15H18N3OP (±0.3 kcal/mol)**

{"isomer": "Cc1ncccc1Nc1cccc(/C(=N\\O)P(C)C)c1", "delta_h_relative_to_the_lowest_isomer_listed_kcal_per_mol": 0.0}
{"isomer": "Cc1ncccc1Nc1cccc(/C(=N/O)P(C)C)c1", "delta_h_relative_to_the_lowest_isomer_listed_kcal_per_mol": 1.7}

**C4H10N6 (±0.5 kcal/mol)**

{"isomer": "NCn1cc(NN)c(N)n1", "delta_h_relative_to_the_lowest_isomer_listed_kcal_per_mol": 0.0}
{"isomer": "Cc1[nH]c(NN)nc1NN", "delta_h_relative_to_the_lowest_isomer_listed_kcal_per_mol": 2.5}
{"isomer": "CN(CNN)c1cnn[nH]1", "delta_h_relative_to_the_lowest_isomer_listed_kcal_per_mol": 18.3}

**C16H15NO (±0.3 kcal/mol)**

{"isomer": "C(=C\\[C@@H]1C[C@@H]1Oc1ccccc1)/c1ccncc1", "delta_h_relative_to_the_lowest_isomer_listed_kcal_per_mol": 0.0}
{"isomer": "C(=C\\[C@@H]1C[C@H]1Oc1ccccc1)/c1ccncc1", "delta_h_relative_to_the_lowest_isomer_listed_kcal_per_mol": 0.1}
{"isomer": "C(=C/[C@@H]1C[C@H]1Oc1ccccc1)/c1ccncc1", "delta_h_relative_to_the_lowest_isomer_listed_kcal_per_mol": 1.1}
{"isomer": "C(=C/[C@@H]1C[C@@H]1Oc1ccccc1)/c1ccncc1", "delta_h_relative_to_the_lowest_isomer_listed_kcal_per_mol": 2.0}

**C11H11NO2 (±0.6 kcal/mol)**

{"isomer": "N#Cc1c(CO)ccc2c1[C@@H](O)CC2", "delta_h_relative_to_the_lowest_isomer_listed_kcal_per_mol": 0.0}
{"isomer": "C=CCC(=O)C(=O)Cc1ccncc1", "delta_h_relative_to_the_lowest_isomer_listed_kcal_per_mol": 20.2}

**C10H16N4O3 (±0.3 kcal/mol)**

{"isomer": "COC(=O)[C@@H]1CCC[C@H](Cc2nnn[nH]2)CO1", "delta_h_relative_to_the_lowest_isomer_listed_kcal_per_mol": 0.0}
{"isomer": "COC(=O)[C@@H]1CCC[C@@H](Cc2nnn[nH]2)CO1", "delta_h_relative_to_the_lowest_isomer_listed_kcal_per_mol": 1.2}